Calculated positions (Å), a relaxed molecule. Atoms in no particular order

atom x y z
C1 -0.141 0.097 -0.026
Cl2 3.646 -0.888 -2.371
O3 0.228 0.540 -2.086
O4 -1.618 1.124 1.479
C5 -0.716 0.158 1.341
H6 1.719 -2.032 -3.044
O7 -0.375 -0.603 2.211
H8 -2.687 0.278 3.046
H9 -2.900 2.026 2.741
C10 0.863 -0.808 -0.449
C11 1.924 -0.988 -2.831
N12 -0.530 0.900 -0.989
H13 -1.415 1.416 3.524
C14 -2.190 1.210 2.792
H15 1.785 -0.396 -3.728
H16 1.361 -1.557 0.137
C17 1.049 -0.477 -1.748

Bonds of each atom but hydrogen, with their lengths:
C1: C5 1.484, C10 1.416, N12 1.313
Cl2: C11 1.785
O3: N12 1.381, C17 1.350
O4: C5 1.329, C14 1.435
C5: C1 1.484, O4 1.329, O7 1.205
O7: C5 1.205
C10: C1 1.416, H16 1.073, C17 1.353
C11: Cl2 1.785, H6 1.085, H15 1.084, C17 1.483
N12: C1 1.313, O3 1.381
C14: O4 1.435, H8 1.086, H9 1.083, H13 1.086
C17: O3 1.350, C10 1.353, C11 1.483

Double bond: C5=O7
Aromatic bonds: C1:C10, C1:N12, O3:N12, O3:C17, C10:C17

SMILES: COC(=O)c1cc(CCl)on1

Atoms in the order of the SMILES: C14, O4, C5, O7, C1, C10, C17, C11, Cl2, O3, N12